## Computed tautomers (gas phase, 298.15 K, machine-learned potential, ±0.5 kcal/mol)

| tautomer A | tautomer B | ΔH (A to B) (kcal/mol) | ΔG (A to B) (kcal/mol) |
| --- | --- | --- | --- |
| CN(C)c1ccc(C(N)=O)[nH]1 | CN(C)C1=NC(=C(N)O)C=C1 | 15.2 | 15.4 |
| CN(C)c1ccc(C(N)=O)[nH]1 | CN(C)c1ccc(C(=N)O)[nH]1 | 13.1 | 13.4 |
| CN(C)c1ccc(C(N)=O)[nH]1 | CN(C)C1=NC(C(=N)O)C=C1 | 20.8 | 20.8 |
| CN(C)c1ccc(C(N)=O)[nH]1 | CN(C)C1=NC(C(N)=O)C=C1 | 7.7 | 7.4 |
| C=CCOC(=O)c1cccc(NC(C)=O)c1 | C=CCOC(=O)c1cccc(NC(=C)O)c1 | 24.5 | 24.8 |
| C=CCOC(=O)c1cccc(NC(C)=O)c1 | C=CCOC(=O)c1cccc(N=C(C)O)c1 | 10.0 | 10.3 |
| CC(=O)Oc1ccc(CCO)o1 | C=C(O)Oc1ccc(CCO)o1 | 24.6 | 25.1 |